Computed positions (Å), displacements from the relaxed shape (Å), forces (eV/Å, ±0.009) and work on the way back, half of force times distance (eV), a distorted molecule. Atoms in the order of the SMILES, hydrogens last

COc1ccc(-c2cccc(S(C)(=O)=O)c2)cc1

32
positions, displacements, forces, work
C -1.717 -3.044 -4.553 -0.006 -0.010 -0.021 -0.010 0.061 1.070 0.012
O -0.426 -2.464 -4.356 0.008 -0.002 -0.035 -0.507 -0.582 -0.742 -0.012
C -0.180 -1.930 -3.173 0.028 -0.039 -0.062 -1.355 0.971 3.564 0.148
C -1.122 -1.842 -2.051 0.017 -0.006 0.027 -0.028 -0.540 -1.762 0.022
C -0.803 -1.220 -0.848 -0.009 0.005 0.027 1.607 -0.058 -1.705 0.030
C 0.461 -0.651 -0.634 -0.005 0.016 0.041 0.034 -0.520 -1.456 0.034
C 0.842 -0.030 0.623 0.023 0.001 0.013 -1.395 0.563 0.216 0.014
C 2.095 -0.179 1.148 -0.007 -0.018 -0.003 0.488 0.252 0.760 0.005
C 2.414 0.380 2.370 -0.020 -0.034 -0.002 0.898 0.858 1.029 0.025
C 1.515 1.154 3.091 0.027 0.016 0.005 -1.001 -0.990 -1.363 0.025
C 0.227 1.270 2.575 0.013 -0.005 0.031 -0.417 0.133 -0.442 0.010
S -1.010 2.202 3.428 -0.011 -0.012 0.012 -0.407 0.497 -0.155 0.002
C -0.746 3.868 2.808 -0.006 0.007 -0.020 -0.648 -1.057 2.035 0.022
O -2.333 1.788 2.974 -0.038 -0.006 0.003 1.423 0.243 0.663 0.027
O -0.614 2.220 4.818 0.048 0.027 0.008 -0.545 -0.169 -0.475 0.017
C -0.106 0.722 1.351 0.022 0.018 0.026 -0.705 -0.396 -0.924 0.023
C 1.356 -0.727 -1.713 -0.032 0.005 0.015 0.619 0.093 0.211 0.008
C 1.050 -1.354 -2.923 -0.009 -0.022 0.007 0.927 0.389 -0.494 0.010
H -2.511 -2.293 -4.428 -0.013 -0.010 0.018 0.273 -0.137 -0.262 0.003
H -1.680 -3.441 -5.545 0.017 -0.009 -0.005 -0.211 -0.168 -0.469 0.000
H -1.915 -3.851 -3.816 -0.013 -0.009 0.008 0.270 0.352 -0.444 0.005
H -2.137 -2.252 -2.185 -0.016 0.015 0.003 0.667 0.234 0.205 0.003
H -1.498 -1.178 -0.088 0.021 0.031 -0.015 -1.496 -0.062 1.413 0.027
H 2.839 -0.731 0.642 -0.002 0.017 0.021 0.542 -0.589 -0.509 0.011
H 3.413 0.295 2.800 -0.014 0.015 0.024 -0.202 -0.245 -0.332 0.004
H 1.695 1.572 4.026 -0.017 0.002 -0.024 0.645 0.575 1.417 0.022
H 0.232 4.158 3.075 -0.038 -0.014 -0.005 1.092 0.333 0.279 0.024
H -0.890 3.869 1.789 0.016 -0.013 0.034 -0.391 0.077 -2.205 0.041
H -1.476 4.466 3.334 -0.004 -0.014 -0.008 -0.211 0.221 0.028 0.001
H -1.120 0.850 0.908 0.010 0.015 -0.035 0.872 -0.035 0.638 0.007
H 2.357 -0.272 -1.602 -0.010 0.016 0.009 -0.653 -0.288 -0.141 0.000
H 1.781 -1.349 -3.737 0.015 0.026 0.009 -0.175 -0.015 0.351 0.000

Sum of the work: 0.572 eV. Energy above the relaxed shape: 0.572 eV